Effects of one substituent, calculated (gas phase, 298.15 K, from a machine-learned potential, ±2 kJ/mol)

**Bond dissociation enthalpy**

substituent	molecule	product	bond dissociation enthalpy (kJ/mol)
carbamoyl	CSC(N)C(=O)NCC(N)=O	CSC(N)[C]=O + [NH]CC(N)=O	410
acetamido	CSC(N)C(=O)NCNC(C)=O	CSC(N)[C]=O + CC(=O)NC[NH]	417
acetyl	CSC(N)C(=O)NCC(C)=O	CSC(N)[C]=O + CC(=O)C[NH]	412
methylsulfonyl	CSC(N)C(=O)NCS(C)(=O)=O	CSC(N)[C]=O + CS(=O)(=O)C[NH]	420
vinyl	C=CCNC(=O)C(N)SC	C=CC[NH] + CSC(N)[C]=O	419
phenyl	CSC(N)C(=O)NCc1ccccc1	CSC(N)[C]=O + [NH]Cc1ccccc1	421
trifluoromethyl	CSC(N)C(=O)NCC(F)(F)F	CSC(N)[C]=O + [NH]CC(F)(F)F	417
ethyl	CCCNC(=O)C(N)SC	CCC[NH] + CSC(N)[C]=O	417
mercapto	CSC(N)C(=O)NCS	CSC(N)[C]=O + [NH]CS	416
aminomethyl	CSC(N)C(=O)NCCN	CSC(N)[C]=O + [NH]CCN	410
bromo	CSC(N)C(=O)NCBr	CSC(N)[C]=O + [NH]CBr	417
tert-butyl	CSC(N)C(=O)NCC(C)(C)C	CSC(N)[C]=O + CC(C)(C)C[NH]	418

substituent	molecule	product	bond dissociation enthalpy (kJ/mol)
nitro	CC(=O)Nc1cccc([N+](=O)[O-])c1	CC(=O)Nc1cc[c]c([N+](=O)[O-])c1 + [H]	486
2-hydroxyethyl	CC(=O)Nc1cccc(CCO)c1	CC(=O)Nc1cc[c]c(CCO)c1 + [H]	475
amino	CC(=O)Nc1cccc(N)c1	CC(=O)Nc1cc[c]c(N)c1 + [H]	477
benzyl	CC(=O)Nc1cccc(Cc2ccccc2)c1	CC(=O)Nc1cc[c]c(Cc2ccccc2)c1 + [H]	474
4-cyanophenyl	CC(=O)Nc1cccc(-c2ccc(C#N)cc2)c1	CC(=O)Nc1cc[c]c(-c2ccc(C#N)cc2)c1 + [H]	474
isopropenyl	C=C(C)c1cccc(NC(C)=O)c1	C=C(C)c1[c]ccc(NC(C)=O)c1 + [H]	470
ethyl	CCc1cccc(NC(C)=O)c1	CCc1[c]ccc(NC(C)=O)c1 + [H]	474
mercapto	CC(=O)Nc1cccc(S)c1	CC(=O)Nc1cc[c]c(S)c1 + [H]	477
formyl	CC(=O)Nc1cccc(C=O)c1	CC(=O)Nc1cc[c]c(C=O)c1 + [H]	478
tert-butyl	CC(=O)Nc1cccc(C(C)(C)C)c1	CC(=O)Nc1cc[c]c(C(C)(C)C)c1 + [H]	469
bromo	CC(=O)Nc1cccc(Br)c1	CC(=O)Nc1cc[c]c(Br)c1 + [H]	480
2-oxopropyl	CC(=O)Cc1cccc(NC(C)=O)c1	CC(=O)Cc1[c]ccc(NC(C)=O)c1 + [H]	475

**Proton affinity**

substituent	molecule	product	proton affinity (kJ/mol)
methoxy	COc1cc([N+](=O)[O-])n[nH]1	COc1cc([N+](=O)[O-])[nH+][nH]1	856
difluoromethyl	O=[N+]([O-])c1cc(C(F)F)[nH]n1	O=[N+]([O-])c1cc(C(F)F)[nH][nH+]1	808
H	O=[N+]([O-])c1cc[nH]n1	O=[N+]([O-])c1cc[nH][nH+]1	825
acetoxy	CC(=O)Oc1cc([N+](=O)[O-])n[nH]1	CC(=O)Oc1cc([N+](=O)[O-])[nH+][nH]1	856
methylsulfonyl	CS(=O)(=O)c1cc([N+](=O)[O-])n[nH]1	CS(=O)(=O)c1cc([N+](=O)[O-])[nH+][nH]1	802
4-methoxyphenyl	COc1ccc(-c2cc([N+](=O)[O-])n[nH]2)cc1	COc1ccc(-c2cc([N+](=O)[O-])[nH+][nH]2)cc1	875
chloro	O=[N+]([O-])c1cc(Cl)[nH]n1	O=[N+]([O-])c1cc(Cl)[nH][nH+]1	813
methoxycarbonyl	COC(=O)c1cc([N+](=O)[O-])n[nH]1	COC(=O)c1cc([N+](=O)[O-])[nH+][nH]1	823
dimethylamino	CN(C)c1cc([N+](=O)[O-])n[nH]1	CN(C)c1cc([N+](=O)[O-])[nH+][nH]1	895
methyl	Cc1cc([N+](=O)[O-])n[nH]1	Cc1cc([N+](=O)[O-])[nH+][nH]1	849
hydroxy	O=[N+]([O-])c1cc(O)[nH]n1	O=[N+]([O-])c1cc(O)[nH][nH+]1	842
carboxy	O=C(O)c1cc([N+](=O)[O-])n[nH]1	O=C(O)c1cc([N+](=O)[O-])[nH+][nH]1	809